Calculated effects of one substituent (gas phase, 298.15 K, ±2 kJ/mol):

Bond dissociation enthalpy

substituent: molecule | product | bond dissociation enthalpy (kJ/mol)
dimethylamino: CN(C)CNS(=O)(=O)c1cccc(C(F)(F)F)c1 | CN(C)CNS(=O)(=O)c1cc[c]c(C(F)(F)F)c1 + [H] | 479.0
bromo: O=S(=O)(NCBr)c1cccc(C(F)(F)F)c1 | O=S(=O)(NCBr)c1cc[c]c(C(F)(F)F)c1 + [H] | 479.4
isopropyl: CC(C)CNS(=O)(=O)c1cccc(C(F)(F)F)c1 | CC(C)CNS(=O)(=O)c1cc[c]c(C(F)(F)F)c1 + [H] | 479.5
hydroxy: O=S(=O)(NCO)c1cccc(C(F)(F)F)c1 | O=S(=O)(NCO)c1cc[c]c(C(F)(F)F)c1 + [H] | 479.5
formyl: O=CCNS(=O)(=O)c1cccc(C(F)(F)F)c1 | O=CCNS(=O)(=O)c1cc[c]c(C(F)(F)F)c1 + [H] | 479.8

substituent: molecule | product | bond dissociation enthalpy (kJ/mol)
ethynyl: C#CCNS(=O)(=O)CCc1ccccc1 | C#C[CH]NS(=O)(=O)CCc1ccccc1 + [H] | 343.7
cyano: N#CCNS(=O)(=O)CCc1ccccc1 | N#C[CH]NS(=O)(=O)CCc1ccccc1 + [H] | 363.5
carboxy: O=C(O)CNS(=O)(=O)CCc1ccccc1 | O=C(O)[CH]NS(=O)(=O)CCc1ccccc1 + [H] | 363.9
isopropyl: CC(C)CNS(=O)(=O)CCc1ccccc1 | CC(C)[CH]NS(=O)(=O)CCc1ccccc1 + [H] | 394.7
fluoro: O=S(=O)(CCc1ccccc1)NCF | O=S(=O)(CCc1ccccc1)N[CH]F + [H] | 428.7

Deprotonation enthalpy

substituent: molecule | product | deprotonation enthalpy (kJ/mol)
nitro: CN(C)CC(N)C[N+](=O)[O-] | CN(C)CC(N)[CH-][N+](=O)[O-] | 1478.3
acetyl: CC(=O)CC(N)CN(C)C | CC(=O)[CH-]C(N)CN(C)C | 1518.0
methylsulfonyl: CN(C)CC(N)CS(C)(=O)=O | CN(C)CC(N)[CH-]S(C)(=O)=O | 1521.6
methoxycarbonyl: COC(=O)CC(N)CN(C)C | COC(=O)[CH-]C(N)CN(C)C | 1542.3
cyano: CN(C)CC(N)CC#N | CN(C)CC(N)[CH-]C#N | 1545.5